**Isomers (computed, isolated molecules, 298.15 K)**

**C12H22N2O5S (±4 kJ/mol)**

| isomer | enthalpy above the lowest of these (kJ/mol) |
| --- | --- |
| CN([C@@H]1O[C@H]2CCCC[C@@]2(S(N)(=O)=O)O1)[C@@H]1CCCO1 | 0 |
| C[C@@H]1CCN(/C(=N\OC(=O)OC(O)O)C(C)(C)C)CS1 | 37 |

**C7H14O2S (±1.9 kJ/mol)**

| isomer | enthalpy above the lowest of these (kJ/mol) |
| --- | --- |
| CC(C)(C)[C@@H](CS)C(=O)O | 0 |
| CC(=O)OCCCCCS | 40 |
| CCCSC(=O)CCCO | 63 |
| COCC(=O)SCC(C)C | 111 |
| CCC[C@@H](CC=O)[S@@](C)=O | 164 |

**C5H10N2O2 (±1.7 kJ/mol)**

| isomer | enthalpy above the lowest of these (kJ/mol) |
| --- | --- |
| C/N=C(\N)COC(C)=O | 0 |
| C/N=C(\N)CC(=O)OC | 7 |
| C/N=C(\CC(N)=O)OC | 17 |
| CCC/C(=N/C)[N+](=O)[O-] | 322 |

**C8H16Si (±0.8 kJ/mol)**

| isomer | enthalpy above the lowest of these (kJ/mol) |
| --- | --- |
| C=C(/C=C/[SiH3])C(C)(C)C | 0 |
| C=C(/C=C\[SiH3])C(C)(C)C | 4 |